Distorted molecules, computed positions (Å) and forces (eV/Å, ±0.009). Atoms in the order of the SMILES, hydrogens last

# C[S@@](=O)[C@H](O)C(=O)Cc1ccc(N)cc1

Energy above the relaxed shape: 2.893 eV

atom x y z Fx Fy Fz
C1 -1.399 -3.508 1.681 0.022 -0.011 0.017
S2 -1.697 -1.765 1.997 0.062 0.045 0.062
O3 -0.487 -1.231 2.676 -0.082 -0.084 -0.006
C4 -1.674 -1.196 0.222 0.018 -0.004 -0.016
O5 -2.829 -1.676 -0.378 0.028 0.004 -0.005
C6 -0.436 -1.694 -0.499 -0.109 0.071 0.000
O7 -0.590 -2.542 -1.358 0.052 -0.008 0.016
C8 0.902 -1.142 -0.101 -0.045 0.312 0.411
C9 0.968 0.349 -0.331 0.983 -3.415 -6.083
C10 0.847 1.363 0.420 -2.225 -5.884 13.882
C11 0.828 2.618 0.497 0.378 7.124 -2.551
C12 1.033 3.124 -0.789 0.056 1.654 -0.507
N13 1.007 4.499 -1.024 0.096 -0.100 -0.184
C14 1.201 2.226 -1.844 0.029 -0.030 -0.200
C15 1.167 0.858 -1.614 0.248 -0.643 -1.568
H16 -0.386 -3.646 1.310 -0.003 -0.006 0.003
H17 -2.135 -3.871 0.969 -0.026 -0.016 -0.023
H18 -1.519 -4.016 2.635 0.005 0.015 -0.010
H19 -1.677 -0.108 0.306 0.013 0.005 0.008
H20 -2.515 -2.305 -1.048 -0.014 0.002 0.001
H21 1.039 -1.348 0.963 -0.011 0.034 0.067
H22 1.658 -1.671 -0.680 0.013 0.107 -0.018
H23 0.632 0.867 1.720 0.543 1.252 -3.264
H24 0.690 3.303 1.324 -0.025 -0.554 0.173
H25 1.516 4.791 -1.842 -0.032 0.056 -0.019
H26 1.247 5.060 -0.224 -0.004 0.011 0.008
H27 1.355 2.602 -2.847 -0.002 -0.014 0.025
H28 1.301 0.176 -2.444 0.035 0.074 -0.218

Bond to hydrogen, length, relaxed length, force on H away from its neighbour:
C1–H16 1.088 1.088 -0.003
C1–H17 1.086 1.086 0.038
C1–H18 1.087 1.087 -0.016
C4–H19 1.091 1.091 0.006
O5–H20 0.971 0.971 -0.007
C8–H21 1.092 1.092 0.057
C8–H22 1.089 1.089 -0.033
C10–H23 1.408 1.083 -3.538
C11–H24 1.083 1.083 -0.215
N13–H25 1.007 1.007 0.016
N13–H26 1.006 1.006 0.012
C14–H27 1.082 1.082 -0.028
C15–H28 1.083 1.083 0.125

# COC[C@@H]1COC(=O)[C@H]1[C@@H]1CO1

Energy above the relaxed shape: 2.618 eV

atom x y z Fx Fy Fz
C1 -2.542 -1.748 0.930 3.628 -1.057 2.198
O2 -1.763 -0.644 0.515 -0.488 0.362 -0.934
C3 -0.619 -0.434 1.242 1.423 0.309 2.637
C4 0.240 0.797 0.832 0.534 -3.312 -1.630
C5 -0.566 2.067 0.781 -1.007 -3.582 -4.851
O6 0.083 2.847 -0.173 1.610 -0.355 -2.635
C7 0.813 1.961 -1.159 -2.596 2.214 3.175
O8 1.307 2.425 -2.091 1.587 1.418 -2.487
C9 0.676 0.598 -0.734 -1.881 0.125 2.951
C10 1.853 -0.233 -0.906 0.253 3.167 2.256
C11 2.102 -1.033 -1.986 -8.474 -0.548 -0.904
O12 1.638 -1.571 -0.752 0.815 -2.136 1.420
H13 -1.948 -2.702 0.811 -0.121 0.809 0.383
H14 -2.820 -1.700 2.019 -0.297 0.218 -1.215
H15 -3.236 -1.863 0.203 -2.938 0.058 -1.511
H16 -0.888 -0.115 2.281 -0.159 -0.692 -0.140
H17 0.002 -1.371 1.343 -0.456 0.881 -0.334
H18 1.167 0.733 1.501 -1.243 0.620 -0.904
H19 -1.625 1.767 0.402 1.537 0.721 0.893
H20 -0.557 2.563 1.619 -0.392 2.582 4.561
H21 -0.209 0.209 -1.243 0.041 -0.254 -0.016
H22 2.725 0.185 -0.441 0.476 0.040 0.593
H23 1.258 -1.190 -2.637 0.336 0.417 -0.924
H24 2.948 -1.233 -2.309 7.813 -2.002 -2.581

Bond to hydrogen, length, relaxed length, force on H away from its neighbour:
C1–H13 1.130 1.093 -0.787
C1–H14 1.125 1.094 -1.093
C1–H15 1.012 1.086 3.095
C3–H16 1.120 1.098 -0.289
C3–H17 1.129 1.095 -1.012
C4–H18 1.145 1.093 -1.569
C5–H19 1.164 1.089 -1.875
C5–H20 0.974 1.086 5.236
C9–H21 1.093 1.093 0.065
C10–H22 1.073 1.085 0.659
C11–H23 1.077 1.083 0.234
C11–H24 0.927 1.082 8.458

# N#Cc1cccc(/C=C/c2ccc(N)cc2)c1

Energy above the relaxed shape: 6.345 eV

atom x y z Fx Fy Fz
N1 -4.303 -3.224 -3.061 3.375 0.572 4.359
C2 -3.522 -3.125 -2.126 -4.816 -0.637 -6.290
C3 -2.565 -3.150 -1.142 0.144 -6.027 1.682
C4 -2.372 -4.599 -0.426 4.773 10.227 2.758
C5 -1.522 -4.346 0.735 -1.233 0.125 -5.404
C6 -0.650 -3.197 0.825 -2.145 -2.635 1.497
C7 -0.845 -2.037 0.249 -1.572 2.949 -5.404
C8 -0.060 -0.778 0.416 1.669 -5.720 5.635
C9 -0.051 0.329 -0.171 -2.131 4.865 -7.999
C10 0.814 1.523 -0.132 -1.148 -3.066 2.337
C11 0.617 2.675 -0.791 -1.534 0.152 -2.369
C12 1.305 3.785 -0.529 1.382 -4.756 4.980
C13 2.291 3.752 0.523 -0.638 3.101 -2.414
N14 3.128 4.824 0.543 0.994 4.412 2.056
C15 2.512 2.772 1.353 -4.024 -6.622 -1.742
C16 1.666 1.569 0.860 4.937 -0.950 8.504
C17 -1.798 -2.109 -0.902 1.970 3.015 1.703
H18 -3.044 -5.296 -0.518 -3.332 -3.870 -0.678
H19 -1.384 -5.212 1.262 0.768 -1.617 2.014
H20 -0.056 -3.179 1.643 2.198 -0.319 2.426
H21 0.685 -0.844 1.307 -1.295 -0.197 -1.356
H22 -0.707 0.412 -1.210 1.104 -0.244 2.641
H23 -0.062 2.522 -1.591 -0.664 0.897 -0.961
H24 1.345 4.451 -1.200 0.083 5.582 -4.479
H25 2.672 5.702 0.202 0.627 -1.188 0.172
H26 3.424 5.087 1.542 -0.304 -0.779 -2.062
H27 3.176 2.650 2.150 0.861 0.162 0.833
H28 1.729 0.589 1.743 -0.088 2.874 -3.015
H29 -1.937 -1.236 -1.557 0.039 -0.302 0.574

Bond to hydrogen, length, relaxed length, force on H away from its neighbour:
C4–H18 0.973 1.080 5.140
C5–H19 1.023 1.080 2.510
C6–H20 1.011 1.083 3.248
C8–H21 1.163 1.084 -1.857
C9–H22 1.232 1.085 -2.833
C11–H23 1.060 1.082 1.021
C12–H24 0.946 1.082 7.108
N14–H25 1.046 1.005 -1.326
N14–H26 1.075 1.006 -2.191
C15–H27 1.045 1.083 1.164
C16–H28 1.321 1.080 -4.153
C17–H29 1.100 1.078 -0.586